Relaxed molecules, calculated positions (Å). Atoms in the order of the SMILES, hydrogens last

## FC(F)c1cc(CCl)on1

Bonds of each atom but hydrogen, with their lengths:
F1: C2 1.356
C2: F1 1.356, F3 1.356, C4 1.489, H11 1.087
F3: C2 1.356
C4: C2 1.489, C5 1.418, N10 1.307
C5: C4 1.418, C6 1.355, H12 1.074
C6: C5 1.355, C7 1.478, O9 1.348
C7: C6 1.478, Cl8 1.789, H13 1.085, H14 1.083
Cl8: C7 1.789
O9: C6 1.348, N10 1.382
N10: C4 1.307, O9 1.382

| atom | x (Å) | y (Å) | z (Å) |
| --- | --- | --- | --- |
| F1 | -1.507 | -1.130 | -2.574 |
| C2 | -1.651 | -1.478 | -1.271 |
| F3 | -2.856 | -1.005 | -0.868 |
| C4 | -0.568 | -0.856 | -0.460 |
| C5 | -0.248 | 0.516 | -0.300 |
| C6 | 0.813 | 0.484 | 0.542 |
| C7 | 1.652 | 1.538 | 1.151 |
| Cl8 | 1.182 | 1.831 | 2.852 |
| O9 | 1.115 | -0.790 | 0.862 |
| N10 | 0.229 | -1.635 | 0.222 |
| H11 | -1.649 | -2.562 | -1.191 |
| H12 | -0.732 | 1.372 | -0.732 |
| H13 | 2.697 | 1.248 | 1.155 |
| H14 | 1.525 | 2.470 | 0.614 |

## COC[C@H]1C=C[C@H]([N+](=O)[O-])C=C1

Bonds of each atom but hydrogen, with their lengths:
C1: O2 1.409, H13 1.086, H14 1.093, H15 1.095
O2: C1 1.409, C3 1.407
C3: O2 1.407, C4 1.525, H16 1.097, H17 1.098
C4: C3 1.525, C5 1.496, C12 1.495, H18 1.096
C5: C4 1.496, C6 1.331, H19 1.083
C6: C5 1.331, C7 1.488, H20 1.081
C7: C6 1.488, N8 1.528, C11 1.497, H21 1.090
N8: C7 1.528, O9 1.221, O10 1.218
O9: N8 1.221
O10: N8 1.218
C11: C7 1.497, C12 1.331, H22 1.081
C12: C4 1.495, C11 1.331, H23 1.082

C7 [C@H]: H21, N8, C11 anticlockwise seen from C6

| atom | x (Å) | y (Å) | z (Å) |
| --- | --- | --- | --- |
| C1 | -0.540 | 3.686 | 1.027 |
| O2 | -0.402 | 2.637 | 0.096 |
| C3 | 0.382 | 1.587 | 0.609 |
| C4 | 0.447 | 0.480 | -0.438 |
| C5 | 1.447 | -0.557 | -0.034 |
| C6 | 1.168 | -1.852 | 0.097 |
| C7 | -0.197 | -2.403 | -0.122 |
| N8 | -0.169 | -3.484 | -1.201 |
| O9 | -1.157 | -4.199 | -1.264 |
| O10 | 0.805 | -3.556 | -1.928 |
| C11 | -1.209 | -1.384 | -0.543 |
| C12 | -0.910 | -0.095 | -0.689 |
| H13 | -1.141 | 4.459 | 0.558 |
| H14 | 0.434 | 4.101 | 1.300 |
| H15 | -1.041 | 3.341 | 1.937 |
| H16 | -0.056 | 1.199 | 1.537 |
| H17 | 1.394 | 1.946 | 0.837 |
| H18 | 0.797 | 0.960 | -1.359 |
| H19 | 2.456 | -0.214 | 0.157 |
| H20 | 1.941 | -2.553 | 0.379 |
| H21 | -0.557 | -2.956 | 0.746 |
| H22 | -2.210 | -1.752 | -0.722 |
| H23 | -1.682 | 0.604 | -0.981 |